# Electron affinities of radicals (computed, gas phase, 298.15 K, from a machine-learned potential, ±0.6 kcal/mol)

radical: anion, electron affinity (kcal/mol)
[CH2]C(=O)CCc1cccc(-c2ccccc2)c1: [CH2-]C(=O)CCc1cccc(-c2ccccc2)c1, 50.2
CC(=O)[CH]Cc1cccc(-c2ccccc2)c1: CC(=O)[CH-]Cc1cccc(-c2ccccc2)c1, 47.1
[O]B(O)C=Cc1ccc(Cl)cc1: [O-]B(O)C=Cc1ccc(Cl)cc1, 79.6